**Conformers (calculated, gas phase, atoms numbered as in the SMILES, hydrogens last, ±0.4 kJ/mol)**

**O=C(O)N[C@@H](Sc1cnn[nH]1)[C@@]1(Br)CCNS1**

conformer: shape, energy above the lowest (kJ/mol)
1: O1-C2-O3-H18 0°; O1-C2-N4-C5 0°; C2-N4-C5-S6 75°; N4-C5-S6-C7 -119°; C5-S6-C7-C8 -121°; hydrogen bond N11-H···O1 1.94 Å, 0.00
2: O1-C2-O3-H18 -2°; O1-C2-N4-C5 8°; C2-N4-C5-S6 76°; N4-C5-S6-C7 6°; C5-S6-C7-C8 94°, 3.55
3: O1-C2-O3-H18 -1°; O1-C2-N4-C5 2°; C2-N4-C5-S6 126°; N4-C5-S6-C7 -68°; C5-S6-C7-C8 -18°, 10.79
4: O1-C2-O3-H18 1°; O1-C2-N4-C5 -163°; C2-N4-C5-S6 73°; N4-C5-S6-C7 64°; C5-S6-C7-C8 -83°, 12.10
5: O1-C2-O3-H18 1°; O1-C2-N4-C5 -161°; C2-N4-C5-S6 79°; N4-C5-S6-C7 38°; C5-S6-C7-C8 -75°, 15.69

**O=C(O)N[C@@H](Sc1cnn[nH]1)[C@]1(Br)CCNS1**

1: O1-C2-O3-H18 -3°; O1-C2-N4-C5 11°; C2-N4-C5-S6 92°; N4-C5-S6-C7 -20°; C5-S6-C7-C8 109°, 0.00
2: O1-C2-O3-H18 -3°; O1-C2-N4-C5 14°; C2-N4-C5-S6 89°; N4-C5-S6-C7 -13°; C5-S6-C7-C8 -86°, 1.26
3: O1-C2-O3-H18 1°; O1-C2-N4-C5 -4°; C2-N4-C5-S6 76°; N4-C5-S6-C7 -123°; C5-S6-C7-C8 -117°; hydrogen bond N11-H···O1 2.01 Å, 3.28
4: O1-C2-O3-H18 0°; O1-C2-N4-C5 15°; C2-N4-C5-S6 85°; N4-C5-S6-C7 67°; C5-S6-C7-C8 -90°, 5.02
5: O1-C2-O3-H18 2°; O1-C2-N4-C5 11°; C2-N4-C5-S6 94°; N4-C5-S6-C7 41°; C5-S6-C7-C8 104°, 11.61